Geometry, computed (isolated molecules, Å, at the energy minimum):

CO[C@@]1(Cl)CCC[C@@H]1C(N)=O, C7H12ClNO2:

Rotational constants (GHz): 1.214, 0.926, 0.724

23
CO[C@@]1(Cl)CCC[C@@H]1C(N)=O C7H12ClNO2
H 1.13 2.19 -0.90
O 1.63 0.59 -2.70
C 1.34 1.53 -0.06
C -0.42 -0.12 0.14
C -1.92 -1.80 0.89
Cl -1.64 0.75 -0.92
H 0.65 -1.61 -3.30
H 1.05 2.17 2.03
C -0.36 0.62 1.47
C 0.97 0.09 -0.45
H -1.84 -1.56 1.95
H 1.60 -0.62 0.08
H -0.20 2.70 0.93
H -1.35 0.83 1.89
O -0.73 -1.47 0.19
C 0.46 1.87 1.17
H -2.06 -2.87 0.77
C 1.12 -0.20 -1.94
H 0.17 -0.04 2.16
H 0.08 -1.95 -1.70
H 2.40 1.60 0.16
H -2.78 -1.27 0.46
N 0.70 -1.44 -2.31

CO[C@@]1(Cl)CCC[C@H]1C(N)=O, C7H12ClNO2:

Rotational constants (GHz): 1.274, 0.884, 0.704

23
CO[C@@]1(Cl)CCC[C@H]1C(N)=O C7H12ClNO2
C 0.35 0.00 -0.64
H -0.07 -2.51 -1.50
C -0.69 1.89 0.43
H -1.90 1.79 -1.38
C 0.26 0.02 1.84
C 0.46 0.89 0.60
H 1.64 -2.92 -1.26
H 2.24 -0.44 1.88
Cl 1.02 0.98 -2.05
N 1.40 -0.41 2.43
H -0.31 2.80 -0.04
O -0.85 -0.22 2.29
C 0.95 -2.12 -1.50
H 1.44 1.36 0.65
C -1.14 -0.17 -0.86
H -2.68 1.08 0.03
C -1.73 1.20 -0.48
H -1.48 -0.93 -0.15
O 1.11 -1.14 -0.48
H -1.11 2.15 1.39
H -1.38 -0.48 -1.87
H 1.29 -1.12 3.13
H 1.19 -1.70 -2.47

CC[C@@](c1nnns1)(c1nnoc1C(F)(F)F)[C@@](C)(O)NNC, C10H14F3N7O2S:

Rotational constants (GHz): 0.300, 0.238, 0.232

37
CC[C@@](c1nnns1)(c1nnoc1C(F)(F)F)[C@@](C)(O)NNC C10H14F3N7O2S
N 1.54 -0.63 0.30
C 0.82 0.33 -2.99
C 0.39 1.37 -2.00
N 0.21 3.48 -1.41
H -1.96 0.41 1.97
H 0.46 1.49 2.68
H 2.02 0.70 2.47
C -1.75 1.10 1.16
C 2.36 -2.83 0.74
C -3.04 1.47 0.43
H 3.13 -3.37 1.28
H 1.39 -3.23 1.04
H -3.69 2.02 1.11
F 2.09 0.54 -3.35
H 2.49 -3.00 -0.33
F 0.07 0.38 -4.08
O -0.03 -0.98 2.05
N -0.26 2.79 -0.48
N -2.50 -1.78 -1.99
H 1.49 1.91 1.29
H 1.11 -1.24 -0.38
N -2.48 -2.72 -1.12
N -1.87 -0.64 -1.62
N 2.43 -1.42 1.11
S -1.65 -2.27 0.26
H -2.86 2.10 -0.44
C 0.52 -0.03 1.15
C -0.18 1.44 -0.77
H 3.36 -1.09 0.91
H -3.58 0.58 0.10
C 1.15 1.10 1.94
O 0.65 2.61 -2.43
C -1.33 -0.73 -0.42
C -0.67 0.44 0.26
F 0.75 -0.91 -2.51
H -1.32 2.00 1.58
H 0.74 -1.39 2.47

N[C@@H](O)[C@@H](O)CF, C3H8FNO2:

Rotational constants (GHz): 4.763, 1.623, 1.459

15
N[C@@H](O)[C@@H](O)CF C3H8FNO2
H -1.76 -0.48 -1.32
N 0.06 1.70 0.18
H 0.52 2.57 -0.04
H -1.92 0.05 0.38
C 0.03 -0.70 -0.13
O 2.08 0.52 -0.38
H 2.24 0.13 0.49
H -0.03 -1.72 1.52
F -1.94 -1.95 0.06
C -1.47 -0.68 -0.29
H 0.45 -1.49 -0.75
C 0.68 0.62 -0.54
H 0.53 0.78 -1.60
H 0.15 1.54 1.18
O 0.39 -0.90 1.23

N[C@@H](O)[C@H](O)CF, C3H8FNO2:

Rotational constants (GHz): 4.503, 1.723, 1.320

15
N[C@@H](O)[C@H](O)CF C3H8FNO2
H -1.13 -1.10 0.40
F 1.71 1.33 1.68
H -2.52 0.09 -1.00
O -0.46 -1.42 -1.52
H -1.30 0.94 -1.65
C -0.70 -0.54 -0.43
H -0.17 1.79 1.09
H 1.00 0.71 -0.78
H 0.02 0.32 2.08
H 0.32 -1.94 -1.29
O 1.49 -1.01 0.27
C 0.44 0.91 1.27
N -1.62 0.49 -0.80
C 0.61 0.08 0.03
H 2.30 -0.65 0.64

O[C@@H](c1ccncn1)c1ccc2cccnc2n1, C13H10N4O:

Rotational constants (GHz): 1.054, 0.232, 0.214

28
O[C@@H](c1ccncn1)c1ccc2cccnc2n1 C13H10N4O
C 3.95 -0.75 -2.26
C -3.18 2.30 1.35
C -2.22 1.70 3.30
O -1.34 -1.97 1.57
N -2.92 2.61 2.62
H -1.24 -0.23 3.30
H 4.74 -2.20 -0.86
C -0.64 0.27 -1.32
C 3.87 -1.62 -1.15
C 1.66 -0.20 -1.84
H -2.01 1.93 4.34
C 2.84 -0.03 -2.60
N 2.79 -1.81 -0.42
H 0.41 1.18 -2.94
H 4.88 -0.66 -2.80
H -1.58 0.78 -1.48
C -0.51 -0.65 -0.25
C -1.68 -0.96 0.67
N 0.59 -1.30 0.02
H -0.42 -2.19 1.38
C 0.45 0.49 -2.11
C -2.11 0.30 1.41
N -2.81 1.19 0.70
C 1.69 -1.10 -0.76
C -1.79 0.51 2.74
H 2.84 0.65 -3.44
H -3.75 3.02 0.78
H -2.53 -1.26 0.05